## Reaction energies (computed, gas phase, 298.15 K, ±0.7 kcal/mol)

reaction: type, heat of reaction (kcal/mol), Gibbs energy of reaction (kcal/mol)
NC(=O)COC(=O)C(O)Cl + C = CC(O)Cl + NC(=O)COC=O: exchange of groups with methane, 5.2, 2.4
NC(=O)COC(=O)C(O)Cl = NC(=O)COC(=O)C(=O)Cl + [H][H]: loss of hydrogen from the alcohol, 20.7, 11.3
NC(=O)COC(=O)C(O)Cl + ClCl = NC(=O)COC(=O)C(O)(Cl)Cl + Cl: chlorination of a saturated carbon, -23.9, -23.6
NC(=O)COC(=O)C(O)Cl + O = NC(=O)CO + O=C(O)C(O)Cl: hydrolysis of the C(=O)-O bond, 3.1, 1.0
Cc1nc(C2CC2)c[nH]1 + ClCl = Cc1nc(C2(Cl)CC2)c[nH]1 + Cl: chlorination of a saturated carbon, -31.8, -30.9
Cc1nc(C2CC2)c[nH]1 + O[N+](=O)[O-] = Cc1nc(C2CC2)c([N+](=O)[O-])[nH]1 + O: nitration of the aromatic ring with nitric acid, -33.2, -31.6
Cc1nc(C2CC2)c[nH]1 + ClCl = Cc1nc(C2CC2)c(Cl)[nH]1 + Cl: chlorination of the aromatic ring, -26.7, -26.3
Cc1nc(C2CC2)c[nH]1 + [H][H] = Cc1nc(C(C)C)c[nH]1: opening of the three-membered ring with hydrogen, -38.6, -30.7
N#CC1CCC(C(F)(F)F)C1 + C = CC1CCC(C#N)C1 + FC(F)F: exchange of groups with methane, 9.6, 7.4
N#CC1CCC(C(F)(F)F)C1 + C = C#N + CC1CCC(C(F)(F)F)C1: exchange of groups with methane, 8.6, 8.1
N#CC1CCC(C(F)(F)F)C1 + ClCl = N#CC1CC(C(F)(F)F)CC1Cl + Cl: chlorination of a saturated carbon, -28.7, -28.0
N#CC1CCC(C(F)(F)F)C1 + O = NC(=O)C1CCC(C(F)(F)F)C1: addition of water to the C≡N bond, -17.3, -6.5
NCN1CCOC(C(=O)O)C1 + ClCl = NCN1CC(C(=O)O)OCC1Cl + Cl: chlorination of a saturated carbon, -34.3, -33.8
NCN1CCOC(C(=O)O)C1 + ClCl = NCN1CCOC(C(=O)O)C1Cl + Cl: chlorination of a saturated carbon, -33.7, -33.0
NCN1CCOC(C(=O)O)C1 = NCN1CCOCC1 + O=C=O: loss of carbon dioxide, -5.9, -16.6
NCN1CCOC(C(=O)O)C1 + CO = COC(=O)C1CN(CN)CCO1 + O: esterification with methanol, -3.7, -2.4
CN(C)C1CC(CN)CO1 + C = CC1COC(N(C)C)C1 + CN: exchange of groups with methane, 4.4, 2.5
CN(C)C1CC(CN)CO1 + ClCl = CN(C)C1CC(Cl)(CN)CO1 + Cl: chlorination of a saturated carbon, -33.0, -32.0
CN(C)C1CC(CN)CO1 + ClCl = CN(C)C1OCC(CN)C1Cl + Cl: chlorination of a saturated carbon, -29.9, -28.9
CN(C)c1ccc2nc(F)[nH]c2c1 + ClCl = CN(CCl)c1ccc2nc(F)[nH]c2c1 + Cl: chlorination of a saturated carbon, -33.8, -32.7
CN(C)c1ccc2nc(F)[nH]c2c1 + ClCl = CN(C)c1cc2[nH]c(F)nc2cc1Cl + Cl: chlorination of the aromatic ring, -27.3, -26.2
CN(C)c1ccc2nc(F)[nH]c2c1 + O[N+](=O)[O-] = CN(C)c1ccc2nc(F)[nH]c2c1[N+](=O)[O-] + O: nitration of the aromatic ring with nitric acid, -28.1, -25.8
CN(C)c1ccc2nc(F)[nH]c2c1 + ClCl = CN(C)c1cc(Cl)c2nc(F)[nH]c2c1 + Cl: chlorination of the aromatic ring, -28.4, -27.9